## Proton affinities (calculated, isolated molecules, 298.15 K, ±1.9 kJ/mol)

### ClC1CCOCC1

| ion formed | atom | proton affinity (kJ/mol) |
| --- | --- | --- |
| ClC1CC[OH+]CC1 | O | 810 |

### FC(F)(F)C1CCOCC1

| ion formed | atom | proton affinity (kJ/mol) |
| --- | --- | --- |
| FC(F)(F)C1CC[OH+]CC1 | O | 794 |

### N#CC1CCOCC1

| ion formed | atom | proton affinity (kJ/mol) |
| --- | --- | --- |
| [NH+]#CC1CCOCC1 | N | 800 |
| N#CC1CC[OH+]CC1 | O | 790 |

### O=C(O)C1CCOCC1

| ion formed | atom | proton affinity (kJ/mol) |
| --- | --- | --- |
| OC(=[OH+])C1CCOCC1 | O | 807 |

### OCC1CCOCC1

| ion formed | atom | proton affinity (kJ/mol) |
| --- | --- | --- |
| OCC1CC[OH+]CC1 | O | 872 |

### C=C(C)C1=NCCO1

| ion formed | atom | proton affinity (kJ/mol) |
| --- | --- | --- |
| C=C(C)C1=[NH+]CCO1 | N | 958 |

### CC(=O)C1=NCCO1

| ion formed | atom | proton affinity (kJ/mol) |
| --- | --- | --- |
| CC(=O)C1=[NH+]CCO1 | N | 916 |
| CC(=[OH+])C1=NCCO1 | O | 830 |
| CC(=O)C1=NCC[OH+]1 | O | 767 |

### CC(=O)CC1=NCCO1

| ion formed | atom | proton affinity (kJ/mol) |
| --- | --- | --- |
| CC(=O)CC1=[NH+]CCO1 | N | 964 |

### CC(=O)OC1=NCCO1

| ion formed | atom | proton affinity (kJ/mol) |
| --- | --- | --- |
| CC(=O)OC1=[NH+]CCO1 | N | 950 |

### CC(C)(C)C1=NCCO1

| ion formed | atom | proton affinity (kJ/mol) |
| --- | --- | --- |
| CC(C)(C)C1=[NH+]CCO1 | N | 959 |

### CC(C)C1=NCCO1

| ion formed | atom | proton affinity (kJ/mol) |
| --- | --- | --- |
| CC(C)C1=[NH+]CCO1 | N | 954 |

### CC1=NCCO1

| ion formed | atom | proton affinity (kJ/mol) |
| --- | --- | --- |
| CC1=[NH+]CCO1 | N | 941 |